**Deprotonation enthalpies (computed, isolated molecules, 298.15 K, machine-learned potential, ±2 kJ/mol)**

Sc1cc2cccc(C3CC3)c2[nH]1

ion formed	atom	deprotonation enthalpy (kJ/mol)
[S-]c1cc2cccc(C3CC3)c2[nH]1	S	1385
Sc1cc2cccc(C3CC3)c2[n-]1	N	1434

Sc1cc2cccc(S)c2[nH]1

ion formed	atom	deprotonation enthalpy (kJ/mol)
[S-]c1cc2cccc(S)c2[nH]1	S	1372
[S-]c1cccc2cc(S)[nH]c12	S	1387
Sc1cc2cccc(S)c2[n-]1	N	1423

Sc1cccc2cc(Br)[nH]c12

ion formed	atom	deprotonation enthalpy (kJ/mol)
[S-]c1cccc2cc(Br)[nH]c12	S	1384
Sc1cccc2cc(Br)[n-]c12	N	1393